**Calculated conformers (isolated molecules, atoms numbered as in the SMILES, hydrogens last, machine-learned potential, ±0.1 kcal/mol)**

**CCOCSC[C@@]1(C)C[C@]1(Br)[C@@H](C)c1onnc1O**

{"conformer": "1", "shape": "C1-C2-O3-C4 177°; C2-O3-C4-S5 -74°; O3-C4-S5-C6 -64°; C4-S5-C6-C7 166°; S5-C6-C7-C8 65°", "relative_energy_kcal_per_mol": 0.00}
{"conformer": "2", "shape": "C1-C2-O3-C4 180°; C2-O3-C4-S5 -72°; O3-C4-S5-C6 -67°; C4-S5-C6-C7 165°; S5-C6-C7-C8 -74°", "relative_energy_kcal_per_mol": 0.43}
{"conformer": "3", "shape": "C1-C2-O3-C4 -177°; C2-O3-C4-S5 177°; O3-C4-S5-C6 -57°; C4-S5-C6-C7 -64°; S5-C6-C7-C8 -58°", "relative_energy_kcal_per_mol": 1.25}
{"conformer": "4", "shape": "C1-C2-O3-C4 -177°; C2-O3-C4-S5 178°; O3-C4-S5-C6 -58°; C4-S5-C6-C7 -62°; S5-C6-C7-C8 -57°", "relative_energy_kcal_per_mol": 1.49}
{"conformer": "5", "shape": "C1-C2-O3-C4 -179°; C2-O3-C4-S5 178°; O3-C4-S5-C6 -66°; C4-S5-C6-C7 85°; S5-C6-C7-C8 -138°", "relative_energy_kcal_per_mol": 3.72}

**CCOCSC[C@@]1(C)C[C@]1(Br)[C@H](C)c1onnc1O**

{"conformer": "1", "shape": "C1-C2-O3-C4 180°; C2-O3-C4-S5 -72°; O3-C4-S5-C6 -62°; C4-S5-C6-C7 -102°; S5-C6-C7-C8 68°", "relative_energy_kcal_per_mol": 0.00}
{"conformer": "2", "shape": "C1-C2-O3-C4 119°; C2-O3-C4-S5 -70°; O3-C4-S5-C6 -57°; C4-S5-C6-C7 -63°; S5-C6-C7-C8 -55°", "relative_energy_kcal_per_mol": 0.75}
{"conformer": "3", "shape": "C1-C2-O3-C4 77°; C2-O3-C4-S5 70°; O3-C4-S5-C6 77°; C4-S5-C6-C7 -72°; S5-C6-C7-C8 -54°", "relative_energy_kcal_per_mol": 2.03}
{"conformer": "4", "shape": "C1-C2-O3-C4 -119°; C2-O3-C4-S5 69°; O3-C4-S5-C6 60°; C4-S5-C6-C7 57°; S5-C6-C7-C8 -112°", "relative_energy_kcal_per_mol": 2.31}
{"conformer": "5", "shape": "C1-C2-O3-C4 178°; C2-O3-C4-S5 -69°; O3-C4-S5-C6 -51°; C4-S5-C6-C7 -66°; S5-C6-C7-C8 -58°", "relative_energy_kcal_per_mol": 3.17}

**CCOCSc1ccc(N)s1**

{"conformer": "1", "shape": "C1-C2-O3-C4 -180°; C2-O3-C4-S5 -72°; O3-C4-S5-C6 -69°; C4-S5-C6-C7 88°; C8-C9-N10-H21 -145°", "relative_energy_kcal_per_mol": 0.00}
{"conformer": "2", "shape": "C1-C2-O3-C4 -180°; C2-O3-C4-S5 71°; O3-C4-S5-C6 67°; C4-S5-C6-C7 -91°; C8-C9-N10-H21 144°", "relative_energy_kcal_per_mol": 0.01}
{"conformer": "3", "shape": "C1-C2-O3-C4 180°; C2-O3-C4-S5 -71°; O3-C4-S5-C6 -69°; C4-S5-C6-C7 92°; C8-C9-N10-H21 145°", "relative_energy_kcal_per_mol": 0.01}
{"conformer": "4", "shape": "C1-C2-O3-C4 78°; C2-O3-C4-S5 72°; O3-C4-S5-C6 68°; C4-S5-C6-C7 -90°; C8-C9-N10-H21 -18°", "relative_energy_kcal_per_mol": 1.27}
{"conformer": "5", "shape": "C1-C2-O3-C4 172°; C2-O3-C4-S5 -105°; O3-C4-S5-C6 62°; C4-S5-C6-C7 -94°; C8-C9-N10-H21 -147°", "relative_energy_kcal_per_mol": 1.37}